Conformers, computed (gas phase, atoms numbered as in the SMILES, hydrogens last, ±0.4 kJ/mol)

CC(=O)Nc1oncc1/N=N/C1CCCC1:

conformer: shape, energy above the lowest (kJ/mol)
- 1: C1-C2-N4-C5 -1°; C2-N4-C5-O6 1°; C8-C9-N10-N11 -180°; N10-N11-C12-C13 120°; hydrogen bond N4-H···N11 2.11 Å, 0.00
- 2: C1-C2-N4-C5 1°; C2-N4-C5-O6 -2°; C8-C9-N10-N11 -179°; N10-N11-C12-C13 -119°; hydrogen bond N4-H···N11 2.10 Å, 0.04
- 3: C1-C2-N4-C5 0°; C2-N4-C5-O6 2°; C8-C9-N10-N11 179°; N10-N11-C12-C13 117°; hydrogen bond N4-H···N11 2.11 Å, 0.16
- 4: C1-C2-N4-C5 1°; C2-N4-C5-O6 -4°; C8-C9-N10-N11 -180°; N10-N11-C12-C13 -124°; hydrogen bond N4-H···N11 2.08 Å, 0.24
- 5: C1-C2-N4-C5 1°; C2-N4-C5-O6 -2°; C8-C9-N10-N11 -180°; N10-N11-C12-C13 123°; hydrogen bond N4-H···N11 2.11 Å, 1.15

CC(=O)Nc1sc(S[C@H](Cl)B(O)O)nc1F:

- 1: C1-C2-N4-C5 -177°; C2-N4-C5-S6 -5°; S6-C7-S8-C9 147°; C7-S8-C9-Cl10 -149°; S8-C9-B11-O12 110°; hydrogen bond O13-H···N14 1.89 Å, 0.00
- 2: C1-C2-N4-C5 -179°; C2-N4-C5-S6 -5°; S6-C7-S8-C9 142°; C7-S8-C9-Cl10 -70°; S8-C9-B11-O12 125°, 1.52
- 3: C1-C2-N4-C5 -178°; C2-N4-C5-S6 -5°; S6-C7-S8-C9 139°; C7-S8-C9-Cl10 -74°; S8-C9-B11-O12 -47°, 4.22
- 4: C1-C2-N4-C5 -177°; C2-N4-C5-S6 -4°; S6-C7-S8-C9 132°; C7-S8-C9-Cl10 -74°; S8-C9-B11-O12 -46°, 4.26
- 5: C1-C2-N4-C5 -179°; C2-N4-C5-S6 0°; S6-C7-S8-C9 -75°; C7-S8-C9-Cl10 -63°; S8-C9-B11-O12 -58°, 8.33

CC(=O)Nc1scc2c1[C@H](P(C)C)[C@H](OC(F)(F)F)O2:

- 1: C1-C2-N4-C5 -180°; C2-N4-C5-S6 -1°; C9-C10-P11-C12 -168°; C10-C14-O15-C16 159°; C14-O15-C16-F17 -62°, 0.00
- 2: C1-C2-N4-C5 -176°; C2-N4-C5-S6 -2°; C9-C10-P11-C12 -61°; C10-C14-O15-C16 159°; C14-O15-C16-F17 59°, 0.29
- 3: C1-C2-N4-C5 -177°; C2-N4-C5-S6 9°; C9-C10-P11-C12 -167°; C10-C14-O15-C16 162°; C14-O15-C16-F17 -179°, 11.89
- 4: C1-C2-N4-C5 -177°; C2-N4-C5-S6 -2°; C9-C10-P11-C12 165°; C10-C14-O15-C16 149°; C14-O15-C16-F17 176°, 15.28